Deprotonation enthalpies (computed, isolated molecules, 298.15 K, ±2 kJ/mol):

O=[N+]([O-])C1CC(Cl)CO1:

ion formed: atom, deprotonation enthalpy (kJ/mol)
- O=[N+]([O-])[C-]1CC(Cl)CO1: C, 1492.8

OCc1cc(CO)c(Br)o1:

- [O-]Cc1cc(CO)c(Br)o1: O, 1519.2
- [O-]Cc1cc(CO)oc1Br: O, 1529.6

CC(C)(C)C1CC(Cc2ccccc2)C(=O)O1:

- CC(C)(C)C1C[C-](Cc2ccccc2)C(=O)O1: C, 1518.4